Deprotonation enthalpy by substituent, computed (gas phase, 298.15 K, from a machine-learned potential, ±0.5 kcal/mol):

| substituent | molecule | product | deprotonation enthalpy (kcal/mol) |
| --- | --- | --- | --- |
| 4-methylphenyl | Cc1ccc(CC(CO)CCO)cc1 | Cc1ccc(CC(C[O-])CCO)cc1 | 352.8 |
| fluoro | OCCC(CO)CF | [O-]CC(CF)CCO | 352.9 |
| propargyl | C#CCCC(CO)CCO | C#CCCC(C[O-])CCO | 353.1 |
| isopropenyl | C=C(C)CC(CO)CCO | C=C(C)CC(C[O-])CCO | 355.7 |
| H | CC(CO)CCO | CC(C[O-])CCO | 356.0 |
| isopropyl | CC(C)CC(CO)CCO | CC(C)CC(C[O-])CCO | 357.1 |